## Proton affinities, computed (isolated molecules, 298.15 K, ±0.02 eV)

### CC(=O)N1CCC(N(C)C)CC1=O

ion formed,atom,proton affinity (eV)
CC(=O)N1CCC([NH+](C)C)CC1=O,N,9.730
CC(=O)N1CCC(N(C)C)CC1=[OH+],O,9.529
CC(=[OH+])N1CCC(N(C)C)CC1=O,O,9.354

### N#CCCC(O)CO

ion formed,atom,proton affinity (eV)
N#CCCC(O)C[OH2+],O,8.607
N#CCCC([OH2+])CO,O,8.560
[NH+]#CCCC(O)CO,N,8.371

### CC(=S)OCC=O

ion formed,atom,proton affinity (eV)
CC(=[SH+])OCC=O,S,8.697
CC(=S)[OH+]CC=O,O,7.694